**Electron affinities of radicals (calculated, isolated molecules, 298.15 K, ±2 kJ/mol)**

{"radical": "[CH2]C(=O)Nc1csc(CC)n1", "anion": "[CH2-]C(=O)Nc1csc(CC)n1", "electron_affinity_kj_per_mol": 181}
{"radical": "CCc1nc([N]C(C)=O)cs1", "anion": "CCc1nc([N-]C(C)=O)cs1", "electron_affinity_kj_per_mol": 260}
{"radical": "[CH2]C(=O)CC(=O)OC(=O)Cc1ccncc1", "anion": "[CH2-]C(=O)CC(=O)OC(=O)Cc1ccncc1", "electron_affinity_kj_per_mol": 282}
{"radical": "CC(=O)CC(=O)OC(=O)[CH]c1ccncc1", "anion": "CC(=O)CC(=O)OC(=O)[CH-]c1ccncc1", "electron_affinity_kj_per_mol": 299}
{"radical": "CC(=O)[CH]C(=O)OC(=O)Cc1ccncc1", "anion": "CC(=O)[CH-]C(=O)OC(=O)Cc1ccncc1", "electron_affinity_kj_per_mol": 336}
{"radical": "CP(C)C1=NN=C[N]1", "anion": "CP(C)c1nnc[n-]1", "electron_affinity_kj_per_mol": 344}